Acidities (calculated, isolated molecules, 298.15 K, from a machine-learned potential, ±2 kJ/mol):

**CCc1cccc(CO)c1C(=O)O**

| ion formed | atom | deprotonation enthalpy (kJ/mol) |
| --- | --- | --- |
| CCc1cccc(CO)c1C(=O)[O-] | O | 1371.9 |

**COCC(=N)Cc1ccc(N)cc1**

| ion formed | atom | deprotonation enthalpy (kJ/mol) |
| --- | --- | --- |
| COCC(=N)Cc1ccc([NH-])cc1 | N | 1514.3 |

**O=C(Cc1ccccc1)C1CC1**

| ion formed | atom | deprotonation enthalpy (kJ/mol) |
| --- | --- | --- |
| O=C([CH-]c1ccccc1)C1CC1 | C | 1460.1 |
| O=C(Cc1ccccc1)[C-]1CC1 | C | 1571.6 |

**CS(=O)(=O)c1cccc(NCCl)c1**

| ion formed | atom | deprotonation enthalpy (kJ/mol) |
| --- | --- | --- |
| [CH2-]S(=O)(=O)c1cccc(NCCl)c1 | C | 1514.0 |

**COC1CCCC(C(F)(F)F)N1**

| ion formed | atom | deprotonation enthalpy (kJ/mol) |
| --- | --- | --- |
| COC1CCCC(C(F)(F)F)[N-]1 | N | 1547.0 |

**CSC1CC(C(F)(F)F)OC1=O**

| ion formed | atom | deprotonation enthalpy (kJ/mol) |
| --- | --- | --- |
| CS[C-]1CC(C(F)(F)F)OC1=O | C | 1455.0 |

**CCC(Cl)C=O**

| ion formed | atom | deprotonation enthalpy (kJ/mol) |
| --- | --- | --- |
| CC[C-](Cl)C=O | C | 1483.2 |

**COCC(OC)(OC)c1ccc(N)cc1**

| ion formed | atom | deprotonation enthalpy (kJ/mol) |
| --- | --- | --- |
| COCC(OC)(OC)c1ccc([NH-])cc1 | N | 1514.6 |